Geometry and vibrations (calculated, isolated molecules, Å, at the energy minimum):

N[C@@H](CO[C@@H]1COCC[C@H]2CC[C@@H]21)n1ccc(O)n1, C13H21N3O3

40
N[C@@H](CO[C@@H]1COCC[C@H]2CC[C@@H]21)n1ccc(O)n1 C13H21N3O3
C -2.2995 0.7003 -0.7074
H -2.0447 2.4651 -3.7470
H 1.1076 0.2813 2.5823
H -0.8760 2.1036 -1.5440
H 2.3721 -3.3732 5.0938
C -2.2501 1.5868 -3.1285
H 2.8704 1.4914 1.5716
H 0.1320 -1.6046 1.3783
H -3.5046 1.5791 0.9976
O -1.5907 -0.7750 -2.9018
H -1.7761 1.9953 0.9655
H -3.8317 2.7861 -1.1778
O 3.1624 -3.5558 4.5771
H -3.2145 0.2307 -1.0729
C -2.8061 2.7721 -0.8072
H -1.7414 -1.2125 0.0900
C -0.7066 -0.8920 -1.8048
O -0.2296 0.1491 0.3353
N 2.5766 -1.0980 2.2851
H -1.7816 0.1587 -4.6756
C 3.1706 -2.6833 3.5480
H -3.3161 1.3636 -3.2224
H 0.2109 -0.3247 -1.9977
H 1.7415 1.3658 0.3936
C -2.6461 1.7623 0.3555
C 1.6508 -0.1304 1.7284
H -0.4438 -1.9476 -1.7337
C 4.1619 -2.5945 2.5561
C -1.4468 0.4138 -3.6709
H -0.3847 0.6780 -3.7253
C -1.9305 1.8409 -1.6744
C 3.7279 -1.5605 1.7537
H 5.0558 -3.1811 2.4595
N 2.2061 -1.7932 3.3902
H -2.4676 3.7937 -0.6493
H 1.2215 -1.3049 -0.0023
C -1.2810 -0.3851 -0.4632
C 0.6640 -0.8326 0.8139
N 2.3952 0.8413 0.9601
H 4.1429 -1.1104 0.8706

Vibrational wavenumbers, cm⁻¹: 14, 26, 42, 44, 71, 96, 134, 151, 185, 220, 230, 247, 293, 294, 311, 318, 356, 378, 386, 411, 438, 452, 471, 492, 538, 562, 600, 628, 680, 705, 710, 747, 762, 780, 811, 862, 877, 893, 902, 913, 936, 951, 961, 978, 1011, 1015, 1029, 1033, 1042, 1058, 1078, 1083, 1106, 1120, 1142, 1160, 1167, 1182, 1186, 1201, 1216, 1224, 1233, 1253, 1264, 1267, 1270, 1286, 1288, 1300, 1308, 1324, 1342, 1348, 1369, 1384, 1394, 1399, 1407, 1418, 1431, 1433, 1458, 1483, 1487, 1490, 1495, 1510, 1512, 1518, 1565, 1595, 1654, 2994, 2999, 3003, 3005, 3022, 3028, 3041, 3055, 3061, 3064, 3072, 3075, 3085, 3094, 3116, 3137, 3276, 3291, 3511, 3599, 3818
Zero-point energy: 908 kJ/mol
Entropy at 298.15 K (vibrations below 60 cm^-1 counted as 60): 565.1 J/(mol K)
Rotational constants (GHz): 0.892, 0.151, 0.144

C#CCCC(O)(O)Br, C5H7BrO2

15
C#CCCC(O)(O)Br C5H7BrO2
H 1.5993 0.2843 -0.7599
H -1.4376 0.5748 -1.0577
H -0.8298 -3.5415 -0.3711
H -0.8936 1.2798 2.1974
C -0.7370 -2.5148 -0.6260
O -0.7569 1.3475 1.2471
C -0.5015 0.0632 -1.2765
C 0.4680 0.7827 0.9664
H 0.6974 1.7953 -0.8855
C 0.6480 0.7647 -0.5417
H -0.3244 0.1481 -2.3486
O 0.6381 -0.4390 1.5898
H 0.1631 -1.1032 1.0689
C -0.6411 -1.3534 -0.9381
Br 1.9081 1.9116 1.7355

Vibrational wavenumbers, cm⁻¹: 45, 124, 182, 191, 287, 301, 317, 339, 388, 414, 437, 513, 576, 647, 668, 718, 824, 874, 932, 994, 1053, 1128, 1143, 1249, 1276, 1355, 1364, 1373, 1438, 1479, 1483, 2170, 3065, 3086, 3113, 3144, 3459, 3685, 3808
Zero-point energy: 297 kJ/mol
Entropy at 298.15 K (vibrations below 60 cm^-1 counted as 60): 395.0 J/(mol K)
Rotational constants (GHz): 3.352, 0.702, 0.678

CS(=O)(=O)c1cnnc2c1CCC2, C8H10N2O2S

23
CS(=O)(=O)c1cnnc2c1CCC2 C8H10N2O2S
O -1.5824 2.0982 -0.8824
H -1.2049 -1.6714 -2.5235
H 3.4221 0.0533 0.2121
H 1.4599 -0.0253 2.5327
S -1.9913 0.7494 -1.1371
H -3.2392 -0.8329 0.0833
C -2.9867 0.2148 0.2193
C 0.7427 1.1049 0.8352
C 2.6348 -0.4540 0.7737
H 2.5307 1.3014 2.0983
N 0.6208 -2.2268 -1.7858
C 1.5598 -0.8924 -0.1802
C 1.8861 0.5255 1.6937
H -0.1341 1.3884 1.4130
O -2.6679 0.4003 -2.3484
N 1.6368 -1.9624 -0.9508
C 0.4790 0.0038 -0.1502
C -0.5557 -0.2754 -1.0097
H 1.0562 1.9971 0.2895
H -3.8826 0.8318 0.1908
H -2.4442 0.3772 1.1468
H 3.0887 -1.2918 1.2966
C -0.4286 -1.4138 -1.8169

Vibrational wavenumbers, cm⁻¹: 42, 88, 138, 144, 165, 211, 244, 275, 283, 301, 357, 445, 471, 514, 528, 562, 569, 624, 652, 748, 780, 833, 869, 883, 927, 928, 953, 974, 980, 1022, 1049, 1054, 1155, 1169, 1191, 1206, 1213, 1244, 1256, 1316, 1326, 1347, 1352, 1382, 1405, 1428, 1458, 1461, 1474, 1486, 1509, 1584, 1627, 3049, 3057, 3058, 3062, 3114, 3124, 3132, 3164, 3175, 3207
Zero-point energy: 469 kJ/mol
Entropy at 298.15 K (vibrations below 60 cm^-1 counted as 60): 441.6 J/(mol K)
Rotational constants (GHz): 1.253, 0.595, 0.449

O=C(NCBr)c1cccc(S)c1, C8H8BrNOS

20
O=C(NCBr)c1cccc(S)c1 C8H8BrNOS
H -0.2146 -2.2037 -0.7784
C -1.3871 0.1450 2.0340
S 1.0584 3.2934 2.4718
H 1.8761 3.5269 1.4413
C 0.0118 0.1877 0.0784
H -1.5575 -1.2563 0.4276
C 0.6497 1.3278 0.5606
H 1.1402 -1.6122 -3.3234
H -1.0343 1.6893 3.4789
H 0.7533 -3.2567 -2.7045
H 1.4254 1.7756 -0.0448
C -1.0146 -0.4038 0.8120
C 0.2831 1.8676 1.7883
C 0.4493 -2.2198 -2.7547
C 0.4588 -0.3211 -1.2533
C -0.7409 1.2689 2.5266
Br -1.2223 -2.2404 -3.8101
H -2.1921 -0.2996 2.6010
O 0.9866 0.3957 -2.0798
N 0.2707 -1.6641 -1.4715

Vibrational wavenumbers, cm⁻¹: 21, 35, 63, 128, 137, 148, 187, 255, 281, 339, 370, 409, 427, 480, 508, 558, 606, 665, 692, 731, 752, 811, 830, 909, 923, 937, 981, 992, 1014, 1086, 1116, 1133, 1185, 1195, 1246, 1274, 1304, 1319, 1345, 1456, 1475, 1509, 1547, 1623, 1642, 1753, 2719, 3136, 3182, 3189, 3199, 3208, 3219, 3656
Zero-point energy: 382 kJ/mol
Entropy at 298.15 K (vibrations below 60 cm^-1 counted as 60): 467.0 J/(mol K)
Rotational constants (GHz): 1.806, 0.202, 0.189